A molecule relaxed and distorted: calculated positions (Å); atoms in the order of the SMILES, hydrogens last

## N[C@@](O)(Cc1ccc(Cl)cc1)Oc1ccccc1

248.7 kcal/mol higher:
32
positions
N 0.330 2.877 0.741
C 0.192 1.348 1.292
O 0.601 1.406 2.680
C -0.760 0.631 1.150
C -1.602 0.671 -0.098
C -1.237 -0.523 -0.988
C -1.672 -0.611 -2.580
C -2.633 0.512 -2.864
Cl -3.254 0.531 -4.453
C -2.905 1.563 -1.984
C -2.420 1.521 -0.698
O 1.372 0.864 0.467
C 1.620 -0.414 0.625
C 2.330 -1.180 -0.533
C 2.690 -2.439 -0.479
C 2.607 -3.119 0.681
C 1.932 -2.458 1.809
C 1.706 -1.210 1.736
H 0.158 2.640 -0.245
H -0.359 3.270 1.046
H 1.453 2.074 2.758
H -0.970 -0.271 1.705
H -1.703 1.184 1.792
H -0.558 -1.257 -0.729
H -1.483 -1.389 -3.084
H -3.657 2.331 -2.343
H -2.853 2.489 -0.085
H 2.292 -0.566 -1.310
H 3.067 -2.861 -1.382
H 2.981 -4.248 0.709
H 1.801 -3.090 2.780
H 1.087 -0.869 2.642

Relaxed:
32
positions
N 0.303 2.783 0.682
C 0.322 1.443 1.206
O 0.670 1.509 2.554
C -1.012 0.686 1.145
C -1.585 0.600 -0.242
C -1.238 -0.445 -1.099
C -1.744 -0.511 -2.390
C -2.609 0.481 -2.831
Cl -3.246 0.405 -4.440
C -2.981 1.527 -1.999
C -2.467 1.575 -0.708
O 1.321 0.828 0.409
C 1.684 -0.483 0.587
C 2.266 -1.078 -0.533
C 2.706 -2.392 -0.473
C 2.564 -3.127 0.701
C 1.988 -2.526 1.811
C 1.551 -1.202 1.771
H 0.200 2.764 -0.324
H -0.479 3.291 1.075
H 1.396 2.140 2.603
H -0.874 -0.310 1.561
H -1.696 1.221 1.805
H -0.563 -1.218 -0.756
H -1.473 -1.321 -3.051
H -3.667 2.282 -2.354
H -2.767 2.382 -0.053
H 2.360 -0.493 -1.437
H 3.157 -2.841 -1.345
H 2.902 -4.152 0.749
H 1.882 -3.082 2.732
H 1.132 -0.740 2.649